Calculated conformers of CS(=O)(=O)[C@@H]1SC[C@@H](O)[C@H](F)[C@@H]1NO (gas phase, atoms numbered as in the SMILES, hydrogens last, machine-learned potential, ±0.4 kJ/mol)

conformer: shape | ΔE (kJ/mol)
1: C1-S2-C5-S6 -75°; C7-C8-O9-H22 39°; C10-C12-N13-O14 175°; C12-N13-O14-H26 -126°; S2 on C5 axial; O9 on C8 axial; F11 on C10 axial; N13 on C12 equatorial; hydrogen bond N13-H···O3 2.09 Å | 0.00
2: C1-S2-C5-S6 -75°; C7-C8-O9-H22 39°; C10-C12-N13-O14 57°; C12-N13-O14-H26 125°; S2 on C5 axial; O9 on C8 axial; F11 on C10 axial; N13 on C12 equatorial; hydrogen bond N13-H···O4 2.18 Å | 6.73
3: C1-S2-C5-S6 -75°; C7-C8-O9-H22 -48°; C10-C12-N13-O14 175°; C12-N13-O14-H26 -124°; S2 on C5 axial; O9 on C8 axial; F11 on C10 axial; N13 on C12 equatorial; hydrogen bond N13-H···O4 2.10 Å | 8.21
4: C1-S2-C5-S6 -74°; C7-C8-O9-H22 -168°; C10-C12-N13-O14 56°; C12-N13-O14-H26 125°; S2 on C5 axial; O9 on C8 axial; F11 on C10 axial; N13 on C12 equatorial; hydrogen bond N13-H···O3 2.19 Å | 13.67
5: C1-S2-C5-S6 -58°; C7-C8-O9-H22 174°; C10-C12-N13-O14 148°; C12-N13-O14-H26 73°; S2 on C5 equatorial; O9 on C8 equatorial; F11 on C10 equatorial; N13 on C12 axial; hydrogen bond O14-H···O3 1.96 Å | 17.57